# Conformers of O=C(Nc1nnon1)[C@@H]1CCCC[C@@H]2[C@@H](CC[C@@H]2F)C1, computed (isolated molecules, atoms numbered as in the SMILES, hydrogens last, ±0.1 kcal/mol)

conformer  shape                                                 relative energy (kcal/mol)
1          O1-C2-N3-C4 4°; C2-N3-C4-N5 177°; O1-C2-C9-C10 24°    0.00
2          O1-C2-N3-C4 -3°; C2-N3-C4-N5 180°; O1-C2-C9-C10 86°   1.06
3          O1-C2-N3-C4 177°; C2-N3-C4-N5 -8°; O1-C2-C9-C10 100°  1.60
4          O1-C2-N3-C4 -176°; C2-N3-C4-N5 3°; O1-C2-C9-C10 26°   1.81
5          O1-C2-N3-C4 4°; C2-N3-C4-N5 175°; O1-C2-C9-C10 30°    1.96